# Conformers (calculated, isolated molecules, atoms numbered as in the SMILES, hydrogens last, from a machine-learned potential, ±0.1 kcal/mol)

## CO[C@@H]1[C@@H](CO)[C@]2(C(C)(C)C[Si](C)(C)C)C[C@H](C(F)F)C[C@H]12

conformer	shape	energy above the lowest (kcal/mol)
1	C1-O2-C3-C4 177°; C3-C4-C5-O6 -66°; C4-C5-O6-H30 34°; C4-C7-C8-C9 171°; C7-C8-C11-Si12 -162°	0.00
2	C1-O2-C3-C4 177°; C3-C4-C5-O6 -65°; C4-C5-O6-H30 31°; C4-C7-C8-C9 171°; C7-C8-C11-Si12 -163°	0.74
3	C1-O2-C3-C4 -98°; C3-C4-C5-O6 -64°; C4-C5-O6-H30 -58°; C4-C7-C8-C9 49°; C7-C8-C11-Si12 165°	2.86
4	C1-O2-C3-C4 179°; C3-C4-C5-O6 -172°; C4-C5-O6-H30 169°; C4-C7-C8-C9 169°; C7-C8-C11-Si12 -66°	2.97
5	C1-O2-C3-C4 -79°; C3-C4-C5-O6 -70°; C4-C5-O6-H30 -65°; C4-C7-C8-C9 -62°; C7-C8-C11-Si12 -170°	3.15

## CC#C/C(C)=C/CC(=O)O

conformer	shape	energy above the lowest (kcal/mol)
1	C4-C6-C7-C8 -85°; C6-C7-C8-O9 103°; C7-C8-O10-H20 177°	0.00
2	C4-C6-C7-C8 91°; C6-C7-C8-O9 -106°; C7-C8-O10-H20 -177°	0.01
3	C4-C6-C7-C8 -143°; C6-C7-C8-O9 -9°; C7-C8-O10-H20 179°	0.03
4	C4-C6-C7-C8 98°; C6-C7-C8-O9 95°; C7-C8-O10-H20 177°	0.19
5	C4-C6-C7-C8 77°; C6-C7-C8-O9 -19°; C7-C8-O10-H20 178°	0.49

## C=C[C@@H](N/C=C\P(C)C)[C@@H]1CO1

conformer	shape	energy above the lowest (kcal/mol)
1	C1-C2-C3-N4 8°; C2-C3-N4-C5 -166°; C3-N4-C5-C6 -151°; C5-C6-P7-C8 138°; C2-C3-C10-C11 140°	0.00
2	C1-C2-C3-N4 2°; C2-C3-N4-C5 -82°; C3-N4-C5-C6 152°; C5-C6-P7-C8 -140°; C2-C3-C10-C11 138°	0.11
3	C1-C2-C3-N4 -134°; C2-C3-N4-C5 -165°; C3-N4-C5-C6 -151°; C5-C6-P7-C8 139°; C2-C3-C10-C11 146°	0.38
4	C1-C2-C3-N4 119°; C2-C3-N4-C5 67°; C3-N4-C5-C6 -151°; C5-C6-P7-C8 137°; C2-C3-C10-C11 33°	0.49
5	C1-C2-C3-N4 -122°; C2-C3-N4-C5 47°; C3-N4-C5-C6 155°; C5-C6-P7-C8 -134°; C2-C3-C10-C11 -101°	0.79

## C=C[C@@H](N/C=C\P(C)C)[C@H]1CO1

conformer	shape	energy above the lowest (kcal/mol)
1	C1-C2-C3-N4 118°; C2-C3-N4-C5 -69°; C3-N4-C5-C6 152°; C5-C6-P7-C8 -136°; C2-C3-C10-C11 -151°	0.00
2	C1-C2-C3-N4 7°; C2-C3-N4-C5 -143°; C3-N4-C5-C6 -153°; C5-C6-P7-C8 -121°; C2-C3-C10-C11 -149°	0.24
3	C1-C2-C3-N4 127°; C2-C3-N4-C5 -59°; C3-N4-C5-C6 -150°; C5-C6-P7-C8 -121°; C2-C3-C10-C11 100°	0.35
4	C1-C2-C3-N4 122°; C2-C3-N4-C5 -178°; C3-N4-C5-C6 151°; C5-C6-P7-C8 -138°; C2-C3-C10-C11 87°	0.54
5	C1-C2-C3-N4 5°; C2-C3-N4-C5 67°; C3-N4-C5-C6 -156°; C5-C6-P7-C8 -120°; C2-C3-C10-C11 -26°	0.98

## CC#CCC(=O)OCC(C)C

conformer	shape	energy above the lowest (kcal/mol)
1	C3-C4-C5-O6 115°; C4-C5-O7-C8 174°; C5-O7-C8-C9 -80°; O7-C8-C9-C10 -57°	0.00
2	C3-C4-C5-O6 128°; C4-C5-O7-C8 179°; C5-O7-C8-C9 -176°; O7-C8-C9-C10 61°	0.30
3	C3-C4-C5-O6 -118°; C4-C5-O7-C8 -178°; C5-O7-C8-C9 176°; O7-C8-C9-C10 -62°	0.34
4	C3-C4-C5-O6 1°; C4-C5-O7-C8 -179°; C5-O7-C8-C9 84°; O7-C8-C9-C10 -178°	0.42
5	C3-C4-C5-O6 124°; C4-C5-O7-C8 180°; C5-O7-C8-C9 -179°; O7-C8-C9-C10 176°	0.57

## CS(=O)(=O)[C@@H]1CCC[C@@H](CO)[C@H](OCc2c[nH]nn2)CC1

conformer	shape	energy above the lowest (kcal/mol)
1	C1-S2-C5-C6 61°; C8-C9-C10-O11 69°; C9-C10-O11-H35 79°; C9-C12-O13-C14 163°; C12-O13-C14-C15 -42°; hydrogen bond O11-H···N19 2.24 Å	0.00
2	C1-S2-C5-C6 -59°; C8-C9-C10-O11 -52°; C9-C10-O11-H35 -171°; C9-C12-O13-C14 171°; C12-O13-C14-C15 -29°	3.45
3	C1-S2-C5-C6 67°; C8-C9-C10-O11 -153°; C9-C10-O11-H35 -62°; C9-C12-O13-C14 156°; C12-O13-C14-C15 -64°; hydrogen bond O11-H···O13 2.05 Å	4.12
4	C1-S2-C5-C6 -171°; C8-C9-C10-O11 65°; C9-C10-O11-H35 171°; C9-C12-O13-C14 144°; C12-O13-C14-C15 -178°	5.40
5	C1-S2-C5-C6 60°; C8-C9-C10-O11 61°; C9-C10-O11-H35 -70°; C9-C12-O13-C14 170°; C12-O13-C14-C15 90°	5.43